Calculated geometry (isolated molecules, Å, at the energy minimum)

**CC(=O)C/C=C/[C@H]1C[C@@H]1N(C)C, C10H17NO**

29
CC(=O)C/C=C/[C@H]1C[C@@H]1N(C)C
H 2.1911 -1.5818 -1.4126
H -2.6197 -1.9232 -1.4993
H -4.1875 0.2126 -1.7002
H 3.3690 2.3486 -0.7096
C -1.4410 -1.6624 0.2589
C -3.7901 -0.9590 0.0293
H -1.4201 -1.7781 1.3376
H -0.3787 -1.1230 -1.4595
H 1.1727 2.7863 0.4201
C 0.9181 -0.8880 0.2824
H -3.1047 -2.9589 -0.1342
H 0.9410 -0.9969 1.3583
C 3.6042 1.6790 0.1316
H 4.1276 2.2560 0.8922
H 3.0634 -1.4519 0.1921
C 2.2329 -1.1456 -0.4255
H -2.7753 0.7387 -0.7948
C 1.7454 0.2530 -0.2471
H 1.3550 0.7564 -1.1348
H 2.0204 2.6923 1.9766
H 0.6398 1.6322 1.6597
C -3.7929 0.3623 -0.6939
C 1.5133 2.1039 1.2139
H 4.2664 0.8940 -0.2283
H -4.4137 1.0780 -0.1648
N 2.4130 1.0806 0.7096
O -4.5539 -1.2024 0.9364
C -2.7461 -1.9700 -0.4165
C -0.3494 -1.2327 -0.3780

Rotational constants (GHz): 1.874, 0.349, 0.317

**CC(=O)C/C=C\[C@H]1C[C@H]1N(C)C, C10H17NO**

29
CC(=O)C/C=C\[C@H]1C[C@H]1N(C)C
H 2.7434 1.4186 2.4617
H 2.8558 3.2232 0.0450
H -0.8495 -3.6868 0.5125
O -3.2770 -3.6146 -0.1280
C -2.4691 -2.8173 -0.5483
C -0.9848 -1.6047 0.9995
H -0.3030 1.5853 -2.0642
C 1.9392 3.1463 0.6495
H 1.9901 1.1015 -1.1625
C 2.5276 0.9828 1.4877
H -0.3505 -2.5995 -0.7979
H -0.5082 0.3448 1.5658
H -3.8709 -1.8210 -1.8201
C -0.1863 1.4561 -0.9990
C -1.0598 -2.7408 0.0175
C 0.1572 0.0696 -0.4781
C 1.1721 1.1881 -0.4447
H 2.1666 -0.0340 1.6314
H 2.1347 3.5881 1.6252
H -1.4370 -1.7950 1.9649
H 1.1541 3.7176 0.1583
H 0.3296 -0.6780 -1.2390
C -2.8009 -1.8313 -1.6387
H -2.4469 -0.8355 -1.3729
H 3.4643 0.9429 0.9113
C -0.4699 -0.3908 0.7718
H -2.2817 -2.1300 -2.5511
H -0.8447 2.0441 -0.3761
N 1.5056 1.7701 0.8184

Rotational constants (GHz): 2.371, 0.383, 0.349

**CS(=O)(=O)CC#CCCc1ccccc1, C12H14O2S**

29
CS(=O)(=O)CC#CCCc1ccccc1
O 1.5603 -2.1989 -0.9732
C -0.9931 -1.9089 -1.3849
H 0.0453 0.7530 3.6679
O 0.1778 -4.2347 -1.2991
H 1.9485 0.3638 -0.2037
H -0.4183 1.9811 -3.3814
C 1.1649 1.0308 -0.5363
C 0.4646 1.7969 0.3937
C -0.0638 -1.7104 1.6159
C 0.8498 1.0956 -1.8903
S 0.3296 -2.9067 -0.7815
H -1.2129 1.1437 2.5056
H 0.8348 -3.6174 1.3550
H -0.9157 -3.5828 1.0935
C -0.1749 1.9259 -2.3297
H -0.8326 -1.8321 -2.4579
C 0.7757 1.6979 1.8617
H 1.7928 1.3316 1.9987
H 1.4028 0.4878 -2.5929
C -0.1424 -0.6013 2.0831
H -1.9343 -2.4108 -1.1776
H -0.9417 -0.9268 -0.9230
C -0.8846 2.6913 -1.4080
H -1.1147 3.2290 0.6550
H 0.7149 2.6846 2.3230
C -0.5645 2.6258 -0.0570
C 0.0064 -3.0137 0.9817
H -1.6800 3.3426 -1.7423
C -0.1947 0.7629 2.6039

Rotational constants (GHz): 0.833, 0.393, 0.305

**CO/C(CC1CCC1)=N\CCc1ccccc1, C15H21NO**

38
CO/C(CC1CCC1)=N\CCc1ccccc1
H -2.0866 -0.4679 4.0291
H 3.7846 1.3194 -0.0621
H -1.4320 -1.6040 0.1136
C 1.8172 -2.0878 -2.2852
C -2.0552 0.1567 3.1389
H -4.1890 0.6366 3.2094
C -3.0598 0.7497 1.3392
H 2.7429 1.6560 -2.3063
H -2.2330 0.1101 -1.1652
C 2.0396 -0.0055 -3.4651
H -1.2092 1.0240 -2.2907
H 1.3641 -1.8346 -4.3703
C -0.1122 0.0091 0.6081
H -2.3835 1.4717 0.8823
H -3.0111 -1.3390 1.9053
C 2.6022 -0.1180 -1.1099
H 2.2515 1.7248 1.7848
H 2.3458 -2.0409 -0.2030
O -0.3854 0.7924 -0.4756
C -2.2948 -0.5248 1.7751
H 3.4848 -0.1699 0.8329
C -1.2115 0.2713 -1.5087
H -3.9412 0.6308 0.7109
C -3.2625 1.0701 2.8359
C 2.2617 -1.4705 -1.1189
C 2.4845 0.6043 -2.2982
C 3.0327 0.5600 0.1605
H 1.5647 -3.1392 -2.2744
H -3.2056 2.1112 3.1435
H -0.7956 -0.6545 -1.9058
C 1.8638 1.2342 0.8922
H -1.1198 0.7156 3.1240
N 0.9137 0.2218 1.3240
H -0.5524 -1.7601 1.6269
C 1.7038 -1.3565 -3.4623
C -1.0947 -1.0584 0.9953
H 1.9606 0.5698 -4.3774
H 1.4169 1.9922 0.2469

Rotational constants (GHz): 0.952, 0.282, 0.257

**Nc1ccc([C@H]2CC[C@@H]2c2ccncc2)cc1, C15H16N2**

33
Nc1ccc([C@H]2CC[C@@H]2c2ccncc2)cc1
H -1.0229 0.1232 -2.3975
H 0.9850 -0.5512 -1.4481
C -0.1195 1.1175 -0.7287
H -2.2188 -3.5002 0.8618
N -3.4317 3.7259 -0.9696
H -2.9656 1.6230 -2.5289
C 1.5104 -2.9947 1.2975
H -1.4569 3.8497 0.8000
C -0.6146 -2.0782 0.7589
C 1.0543 0.1936 -0.6517
C 1.3772 -0.5490 0.6781
H -1.2535 -1.2573 0.4603
H 3.0279 0.8484 -1.5474
H -3.6666 4.1867 -0.1064
C -2.3570 2.8381 -0.8673
C -1.3668 3.0292 0.0994
C -0.2715 2.1809 0.1637
C 2.4981 0.7503 -0.6029
H 2.5256 1.7029 -0.0750
C 0.8729 -4.2136 1.5035
H 0.4762 2.3552 0.9276
H 1.1380 0.1181 1.5106
C 0.7588 -1.8885 0.9159
H 2.5803 -2.9162 1.4351
C -1.1115 0.9396 -1.6916
H 3.5731 -0.2250 1.1425
H -4.2501 3.3313 -1.4029
C -1.1555 -3.3364 0.9833
H 3.2158 -1.2818 -0.2403
N -0.4388 -4.4035 1.3520
H 1.4465 -5.0819 1.8029
C -2.2139 1.7822 -1.7664
C 2.8750 -0.4186 0.3314

Rotational constants (GHz): 0.861, 0.264, 0.219

**CSCC(=O)CP(=O)(O)O, C4H9O4PS**

19
CSCC(=O)CP(=O)(O)O
H -1.0149 0.5331 -2.5145
O 0.2895 -0.0713 2.0871
C 0.4404 0.2345 -0.9858
H -3.3920 0.2435 0.5552
C -2.5054 0.5216 -0.0093
C 1.2862 -0.7865 -0.2565
O 2.3273 1.1453 1.2448
C -0.6487 -0.2759 -1.8865
O 0.6097 1.4325 -0.8390
P 1.7249 -0.2933 1.4235
H 1.8324 1.6305 0.5576
S -1.9830 -0.9669 -0.8805
H -1.7383 0.8683 0.6782
H 2.2254 -0.8968 -0.8046
H -2.7640 1.3043 -0.7186
H 0.7914 -1.7550 -0.2245
H -0.2866 -1.0996 -2.5010
O 2.5704 -1.2275 2.1501
H 0.2355 -0.5408 2.9244

Rotational constants (GHz): 1.774, 0.614, 0.573